# Calculated geometry (gas phase, Å, at the energy minimum)

43
C15H19BrClN3O3S
H 2.0715 0.2260 1.7406
H 1.3947 3.1356 -3.1273
O -3.8068 -0.8435 0.9893
N -2.2230 -2.9708 -3.0455
C 2.0570 3.3494 -2.2862
H 2.9178 3.8908 -2.6783
S -0.8152 2.7163 -0.6257
C 1.0347 -0.0749 1.7580
H -2.2559 -1.5689 4.6870
C 0.0656 0.6187 1.0284
H 0.9141 0.9683 -3.0561
H -1.2404 3.2038 0.5464
C -1.4369 -2.2886 4.7001
C 1.4276 1.1776 -1.0317
H 3.1430 2.3644 -0.7407
C 3.4352 1.2619 -2.5299
H 2.9405 1.0053 -3.4688
H -2.9133 -3.6985 -3.0301
H -3.4716 -1.3235 0.2091
Cl 1.5323 2.8653 1.1505
O -1.0591 -2.6384 3.3650
N 0.5749 0.7413 -2.1376
C 2.5377 2.0765 -1.5981
H -1.7584 -3.2088 5.1774
H 1.9231 0.3059 -0.5973
C 0.5324 1.7537 0.1189
C -0.6724 -1.5531 2.6293
H -2.0255 0.7305 0.5262
C -1.0065 -1.2431 -2.0075
H 1.5215 4.0013 -1.6018
C -1.2652 0.2270 1.1001
H 4.3189 1.8435 -2.7879
H 3.7634 0.3346 -2.0601
H -0.5837 -1.8737 5.2372
O -2.6394 -2.4982 -0.8819
H -3.0383 -2.2575 2.1610
C -1.6379 -0.8556 1.8950
Br 1.9614 -2.0924 3.5232
N -2.9677 -1.2544 2.0387
C -0.2388 -0.3074 -2.0668
C -2.0097 -2.2693 -1.9092
C 0.6540 -1.1502 2.5447
H -1.6555 -2.8268 -3.8577

Structure: COc1c(Br)cc([C@@](S)(Cl)[C@@H](NC#CC(N)=O)C(C)C)cc1NO

49
C19H26N2O2
H 1.8838 1.3080 7.6310
H 0.2365 -1.7460 -1.1714
C -4.4071 -0.0304 -2.0475
H -4.2313 -2.5266 -3.1006
H -1.8975 1.9530 -1.2582
H 4.7918 0.1996 4.5708
H -4.2224 -0.5933 -4.7002
N 4.5445 0.2361 3.5960
C -3.2920 -0.2284 -4.2629
H -0.3508 1.3696 2.3768
O 3.8511 0.0437 1.0924
C -0.5335 -0.4402 -2.6976
H -2.4791 -2.6252 -3.2664
C -1.5799 1.3546 -2.1081
H -3.2748 0.8547 -4.3850
C 1.0459 0.8074 0.2492
C -3.2183 -0.6361 -2.7928
N 1.0105 1.1644 3.8965
C 0.2243 -1.6728 -2.2590
H 1.2585 -1.6394 -2.6062
C 0.5344 0.8999 -0.8441
H -0.2327 -2.5784 -2.6563
H 5.1374 -0.1242 2.8741
H 3.2042 -0.0032 -0.8871
C -1.9383 -0.1476 -2.1151
H -5.3484 -0.3689 -2.4825
C 1.4969 1.3207 6.6171
H -4.3855 1.0593 -2.0974
C 0.6699 1.1160 2.6320
H -4.3956 -0.3212 -0.9958
C 3.2554 0.5048 3.2877
C 3.5292 -0.6742 -0.0980
H -0.5637 -0.3736 -3.7868
C 2.8538 0.4237 1.9271
H 0.5481 1.5384 -2.8367
H -2.4697 -0.6513 -4.8404
H -1.8712 1.8484 -3.0338
C 1.5533 0.7579 1.5822
H 4.4460 -1.1779 -0.3888
C 2.6017 0.9261 5.6775
H 0.6558 0.6377 6.5161
C -3.2856 -2.1599 -2.6988
H 1.1234 2.3100 6.3599
H -3.2066 -2.4912 -1.6622
H -1.9475 -0.5013 -1.0782
C -0.0793 0.9573 -2.1614
C 2.2847 0.8691 4.2350
H 2.7482 -1.4074 0.0987
O 3.7213 0.6585 6.0993

Structure: COc1c(C#C[C@@H]2C[C@@H](C(C)(C)C)[C@@H]2C)cnc(C(C)=O)c1N

36
C15H16N4O
N -0.8659 -5.4866 1.1237
C -0.1363 -5.0120 0.0667
N 0.3517 -5.9504 -0.7376
H 0.3713 5.6640 -1.6266
C 1.2350 0.7762 -1.9083
C -0.8134 -6.7876 0.9470
C -2.0153 -0.9360 1.3481
H 1.7317 1.1289 -2.8030
H -0.1453 1.8661 2.2113
H 1.2945 3.6114 1.3245
N -0.0960 -7.0783 -0.1512
C 0.2399 -2.4421 -0.3362
H -2.0841 -1.7870 0.6712
C 0.4657 5.3969 -0.5749
H -1.2676 -7.5365 1.5718
O -0.6591 -0.5348 1.5292
N 0.1261 3.9994 -0.3940
C 1.0020 3.1696 -1.2010
H 1.4257 -1.2975 -2.4309
H 1.4951 5.6208 -0.2531
H -0.2189 6.0165 0.0014
C -0.0529 -0.1139 0.3766
C 0.0797 -3.6279 -0.1628
C 0.4163 -1.0458 -0.5566
H -2.3827 -1.2229 2.3283
C 1.0635 -0.5806 -1.7083
H -0.2877 4.3471 1.6101
H 0.1251 -7.9717 -0.5510
H -2.6087 -0.1059 0.9594
H 0.8307 3.4003 -2.2537
H -1.4569 2.3128 1.1373
C -0.3698 2.2364 1.2114
C 0.1310 1.2576 0.1851
C 0.7756 1.7000 -0.9685
C 0.2382 3.6105 1.0031
H 2.0621 3.4030 -0.9882

Structure: COc1c(C#Cc2nc[nH]n2)ccc2c1CCN(C)C2

39
C15H17N4OPS
C -1.1976 -1.1069 -4.2163
C 0.0249 2.6112 1.3926
H -0.5285 -1.2842 2.4727
H 2.1148 -2.3920 3.1956
H 0.7135 -3.4841 3.0429
H -1.5745 4.8702 -0.3424
H 1.7847 -3.5988 4.4542
H -1.0075 -0.0700 3.6716
C -0.5699 3.2229 0.2841
S 0.3236 -1.7539 4.6704
C -0.7413 0.3351 -2.0566
H 0.1606 2.0741 4.2135
C 0.1368 0.5170 0.2204
O 0.4516 -0.8190 0.2210
N -0.8553 4.5909 0.3039
C 1.6567 -1.1217 -0.4845
N -2.0014 -0.5710 -5.1469
C -0.8463 -2.9891 -5.3837
C -0.1788 -0.6799 3.3088
H -1.2836 2.9101 -1.7216
C -0.8178 2.4637 -0.8535
C -1.6754 -2.4675 -6.3748
H 0.2159 3.2110 2.2732
C -0.9626 -0.3171 -3.0507
H -1.8948 -3.0056 -7.2850
C 1.1557 1.6465 4.0821
H 1.4472 1.1456 5.0046
H -1.0333 4.9598 1.2233
C 1.3317 -2.9187 3.7373
H -0.3849 -3.9626 -5.4859
C -0.4704 1.1089 -0.8918
H 2.4982 -0.5935 -0.0336
N -0.5934 -2.3083 -4.2807
H 1.8018 -2.1937 -0.3919
H 1.8732 2.4425 3.8887
N -2.2409 -1.2724 -6.2482
P 1.2223 0.3924 2.7481
C 0.3798 1.2643 1.3762
H 1.5654 -0.8563 -1.5373

Structure: COc1c(C#Cc2nccnn2)cc(N)cc1[P@@](C)CSC